Conformers, calculated (gas phase, atoms numbered as in the SMILES, hydrogens last, machine-learned potential, ±0.004 eV)

**CC(=O)N[C@@]1(C)c2nn[nH]c2[C@@H](C)[C@@H](C)[C@@]1(C#N)C(F)(F)F**

conformer	shape	ΔE (eV)
1	C1-C2-N4-C5 -167°; C2-N4-C5-C6 34°; C14-C16-C19-F20 -52°	0.000
2	C1-C2-N4-C5 -170°; C2-N4-C5-C6 34°; C14-C16-C19-F20 68°	0.001
3	C1-C2-N4-C5 -174°; C2-N4-C5-C6 52°; C14-C16-C19-F20 -41°	0.002
4	C1-C2-N4-C5 -170°; C2-N4-C5-C6 51°; C14-C16-C19-F20 78°	0.005

**CC(=O)N[C@@]1(C)c2nn[nH]c2[C@@H](C)[C@@H](C)[C@]1(C#N)C(F)(F)F**

conformer	shape	ΔE (eV)
1	C1-C2-N4-C5 172°; C2-N4-C5-C6 -127°; C14-C16-C19-F20 41°	0.000
2	C1-C2-N4-C5 -170°; C2-N4-C5-C6 15°; C14-C16-C19-F20 75°	0.014
3	C1-C2-N4-C5 -174°; C2-N4-C5-C6 16°; C14-C16-C19-F20 75°	0.015
4	C1-C2-N4-C5 170°; C2-N4-C5-C6 -150°; C14-C16-C19-F20 73°	0.017
5	C1-C2-N4-C5 -169°; C2-N4-C5-C6 36°; C14-C16-C19-F20 -77°	0.055

**CC(=O)N[C@@]1(C)c2nn[nH]c2[C@@H](C)[C@H](C)[C@]1(C#N)C(F)(F)F**

conformer	shape	ΔE (eV)
1	C1-C2-N4-C5 173°; C2-N4-C5-C6 -149°; C14-C16-C19-F20 -75°	0.000
2	C1-C2-N4-C5 -5°; C2-N4-C5-C6 -125°; C14-C16-C19-F20 163°	0.258
3	C1-C2-N4-C5 171°; C2-N4-C5-C6 -151°; C14-C16-C19-F20 173°	0.275
4	C1-C2-N4-C5 -174°; C2-N4-C5-C6 36°; C14-C16-C19-F20 42°	0.276
5	C1-C2-N4-C5 -170°; C2-N4-C5-C6 36°; C14-C16-C19-F20 -78°	0.277

**CC(C)(C)[C@@H](O)C(=O)CCF**

conformer	shape	ΔE (eV)
1	C1-C2-C5-O6 -65°; C2-C5-O6-H22 116°; C2-C5-C7-O8 -109°; C5-C7-C9-C10 132°; C7-C9-C10-F11 -68°; hydrogen bond O6-H···O8 1.97 Å	0.000
2	C1-C2-C5-O6 62°; C2-C5-O6-H22 97°; C2-C5-C7-O8 -91°; C5-C7-C9-C10 -171°; C7-C9-C10-F11 -179°; hydrogen bond O6-H···O8 2.10 Å	0.017
3	C1-C2-C5-O6 -68°; C2-C5-O6-H22 120°; C2-C5-C7-O8 -114°; C5-C7-C9-C10 145°; C7-C9-C10-F11 178°; hydrogen bond O6-H···O8 1.93 Å	0.019
4	C1-C2-C5-O6 165°; C2-C5-O6-H22 116°; C2-C5-C7-O8 -109°; C5-C7-C9-C10 44°; C7-C9-C10-F11 56°; hydrogen bond O6-H···O8 1.92 Å	0.080
5	C1-C2-C5-O6 62°; C2-C5-O6-H22 -154°; C2-C5-C7-O8 88°; C5-C7-C9-C10 149°; C7-C9-C10-F11 -69°	0.084